Calculated geometry and vibrations (gas phase, Å, at the energy minimum)

CN1C[C@@](/C=N\O)(/C=N/O)[C@H]2N[C@@H](C(C)(C)CCN)CC[C@@]21O, C15H29N5O3:

Frequencies (harmonic, cm-1): 47, 51, 78, 81, 95, 116, 141, 154, 159, 169, 185, 203, 211, 220, 230, 240, 249, 252, 269, 279, 291, 295, 308, 346, 353, 368, 385, 400, 408, 412, 418, 448, 460, 482, 500, 510, 532, 557, 570, 591, 628, 641, 669, 730, 741, 752, 766, 816, 829, 837, 858, 880, 894, 913, 919, 925, 938, 954, 962, 969, 983, 987, 1004, 1006, 1021, 1026, 1043, 1070, 1078, 1091, 1102, 1120, 1136, 1156, 1163, 1169, 1179, 1189, 1206, 1214, 1225, 1226, 1240, 1263, 1265, 1276, 1300, 1315, 1324, 1338, 1340, 1343, 1362, 1366, 1372, 1380, 1388, 1394, 1395, 1403, 1410, 1421, 1424, 1452, 1473, 1476, 1482, 1489, 1491, 1498, 1500, 1500, 1509, 1515, 1517, 1524, 1528, 1532, 1636, 1701, 1705, 2883, 2967, 2993, 3000, 3006, 3025, 3028, 3044, 3046, 3056, 3065, 3076, 3087, 3090, 3096, 3097, 3102, 3110, 3112, 3120, 3124, 3150, 3174, 3439, 3466, 3490, 3540, 3552, 3836
Zero-point energy: 286.9 kcal/mol
Entropy at 298.15 K (vibrations below 60 cm^-1 counted as 60): 645.0 J/(mol K)
Rotational constants (GHz): 0.344, 0.231, 0.211

52
CN1C[C@@](/C=N\O)(/C=N/O)[C@H]2N[C@@H](C(C)(C)CCN)CC[C@@]21O
H -1.754 -1.571 2.122
C 2.510 1.226 2.317
C -1.555 -2.207 0.023
H 0.243 2.534 2.682
H -0.680 -0.666 -2.174
C 1.451 -0.565 -1.960
N -0.098 -0.252 0.497
H 0.794 -0.371 4.144
O 0.429 1.518 -1.642
N -2.647 1.084 -0.491
H -2.951 -0.083 1.197
C 1.231 0.295 0.335
C 1.628 1.582 1.145
H -2.984 1.155 -1.443
H -1.597 -3.468 -1.763
O -1.652 3.131 1.244
H 0.121 -2.233 -2.250
H 2.287 -1.201 -1.662
C -1.682 -2.480 1.525
H -1.641 0.944 -0.545
H -3.641 -2.156 -0.314
C 3.207 2.034 -2.196
H -0.639 -4.130 -0.433
C 1.458 0.694 -1.121
H -4.298 -0.022 0.091
C -2.812 -1.460 -0.480
C 0.405 2.332 1.628
C 2.455 2.364 0.083
H 3.540 1.564 2.318
H -2.296 2.717 0.630
H -2.746 -1.334 -1.565
H -2.401 -4.161 -0.360
C -1.543 -3.570 -0.680
H -0.823 -3.052 1.881
O 0.877 0.094 3.308
N -0.478 2.587 0.753
H 0.034 2.035 -0.915
H 4.152 2.531 -1.980
C -3.212 -0.111 0.139
N 2.212 0.542 3.351
H 1.872 3.218 -0.283
H 2.500 2.771 -2.591
H 3.393 2.745 0.488
C 0.109 -1.275 -1.732
H 1.999 -0.457 0.562
H -0.246 -0.431 1.482
H 1.565 -0.320 -3.017
H 0.571 -2.218 0.123
H -2.581 -3.066 1.722
H 3.390 1.278 -2.957
N 2.720 1.398 -0.985
C -0.198 -1.515 -0.249

CN1C[C@@](CCc2nnns2)(B(O)O)N[C@H]1NO, C7H15BN6O3S:

Frequencies (harmonic, cm-1): 20, 41, 49, 61, 81, 117, 120, 146, 174, 210, 227, 238, 244, 281, 291, 314, 326, 351, 378, 403, 459, 482, 498, 538, 542, 588, 592, 609, 654, 688, 699, 723, 733, 751, 845, 854, 904, 923, 935, 943, 960, 980, 996, 1020, 1031, 1051, 1054, 1058, 1081, 1103, 1109, 1159, 1165, 1168, 1189, 1226, 1254, 1262, 1276, 1280, 1292, 1343, 1345, 1354, 1370, 1389, 1399, 1417, 1434, 1446, 1449, 1470, 1473, 1487, 1490, 1504, 1520, 1523, 3011, 3050, 3056, 3061, 3068, 3098, 3102, 3108, 3113, 3135, 3424, 3480, 3527, 3810, 3842
Zero-point energy: 164.5 kcal/mol
Entropy at 298.15 K (vibrations below 60 cm^-1 counted as 60): 561.6 J/(mol K)
Rotational constants (GHz): 0.525, 0.290, 0.263

33
CN1C[C@@](CCc2nnns2)(B(O)O)N[C@H]1NO
H -2.150 0.333 -0.111
N 0.039 -0.746 2.040
C -1.429 1.060 -0.488
H 1.227 3.830 -0.794
C -1.333 -0.505 -2.457
C 0.992 -1.082 1.018
N -0.968 -2.677 -3.422
H -1.805 2.056 -0.248
H 3.763 -0.300 0.272
H -1.845 -1.307 2.733
N 0.536 -0.426 -0.184
O 2.188 2.053 0.500
H 1.068 -2.160 0.868
H -1.611 -1.645 1.002
H 2.504 -0.995 2.359
C -0.296 0.659 1.748
H 0.355 1.303 2.338
S -0.241 -1.168 -3.573
O 3.276 -1.077 0.558
H -0.815 -2.644 2.233
B 0.932 2.084 -0.017
H 2.314 1.241 1.033
O 0.535 3.166 -0.748
N -1.944 -2.619 -2.599
C -0.081 0.873 0.214
C -1.372 0.923 -2.011
H 1.289 -0.337 -0.855
H -1.324 0.864 2.041
C -1.127 -1.632 1.984
N -2.182 -1.410 -2.037
H -2.269 1.366 -2.446
N 2.297 -0.553 1.468
H -0.522 1.471 -2.417